# Electron affinities of radicals, calculated (gas phase, 298.15 K, ±0.02 eV)

radical          anion             electron affinity (eV)
CN(CB([O])O)N=O  CN(CB([O-])O)N=O  3.314